Geometry, computed (isolated molecules, Å, at the energy minimum):

O[C@@H]1CCC[C@H]2CNC[C@H]21, C8H15NO

Rotational constants (GHz): 1.711, 1.467, 0.935

25
O[C@@H]1CCC[C@H]2CNC[C@H]21
O 0.1706 -1.6425 2.1812
C 0.0877 -0.5365 1.2865
C -1.1290 0.2716 1.6833
C -1.2618 1.4984 0.7899
C -1.4159 1.0874 -0.6709
C -0.3133 0.1422 -1.1341
C 1.0630 0.7915 -1.3455
N 2.0484 -0.2335 -0.9550
C 1.3338 -1.4882 -0.6974
C -0.0087 -1.0087 -0.1622
H 1.0019 -2.0935 2.0237
H 0.9796 0.0913 1.3952
H -2.0160 -0.3620 1.5906
H -1.0395 0.5542 2.7322
H -0.3783 2.1300 0.9125
H -2.1187 2.0989 1.0963
H -1.4424 1.9680 -1.3167
H -2.3789 0.5838 -0.7895
H -0.6169 -0.3112 -2.0810
H 1.1822 1.6758 -0.7155
H 1.1860 1.1115 -2.3822
H 2.7712 -0.3468 -1.6483
H 1.1744 -2.0911 -1.5994
H 1.8921 -2.1025 0.0128
H -0.7718 -1.7881 -0.2064

C=C[C@@H](O)O/C=C/CCl, C6H9ClO2

Rotational constants (GHz): 3.910, 0.473, 0.470

18
C=C[C@@H](O)O/C=C/CCl
C -1.3585 -3.2319 0.1751
C -1.2616 -2.0735 -0.4709
C -0.5177 -0.8874 0.0671
O 0.3668 -1.1984 1.0956
O 0.1424 -0.3115 -1.0498
C 0.6266 0.9483 -0.8952
C 0.6947 1.6751 0.2224
C 1.2270 3.0578 0.1715
Cl -0.0712 4.2756 0.4726
H -1.9124 -4.0575 -0.2453
H -0.8983 -3.3750 1.1426
H -1.7400 -1.9218 -1.4291
H -1.2026 -0.1446 0.4832
H 0.9303 -1.9141 0.7855
H 0.9769 1.3352 -1.8429
H 0.3810 1.2875 1.1798
H 1.9709 3.2423 0.9401
H 1.6457 3.2938 -0.8023

CS(=O)(=O)[C@@H](C(=O)O)c1ccccc1, C9H10O4S

Rotational constants (GHz): 0.947, 0.511, 0.422

24
CS(=O)(=O)[C@@H](C(=O)O)c1ccccc1
C -1.5495 -1.0985 1.6838
S -0.1303 -1.9544 1.0877
O -0.5003 -3.3001 0.7631
O 0.9630 -1.7019 1.9780
C 0.2930 -1.1469 -0.4801
C -0.7325 -1.5274 -1.5224
O -1.9082 -1.2761 -1.4612
O -0.1693 -2.1812 -2.5453
C 0.5148 0.3369 -0.3219
C 1.7635 0.7699 0.1263
C 2.0096 2.1229 0.3180
C 1.0107 3.0564 0.0625
C -0.2342 2.6293 -0.3832
C -0.4866 1.2744 -0.5732
H -1.2767 -0.0711 1.9048
H -2.3353 -1.1589 0.9371
H -1.8301 -1.6266 2.5926
H 1.2355 -1.6411 -0.7179
H -0.8819 -2.4027 -3.1598
H 2.5348 0.0423 0.3377
H 2.9801 2.4463 0.6662
H 1.2024 4.1098 0.2081
H -1.0143 3.3493 -0.5852
H -1.4583 0.9494 -0.9157

CCC[C@@H](Cl)S(C)(=O)=O, C5H11ClO2S

Rotational constants (GHz): 1.754, 0.776, 0.620

20
CCC[C@@H](Cl)S(C)(=O)=O
C 2.5673 2.0003 0.1515
C 1.3474 1.4302 -0.5571
C 0.7090 0.3121 0.2555
C -0.5417 -0.2493 -0.3948
Cl -0.1872 -1.0832 -1.9233
S -1.3369 -1.3847 0.7587
C -2.7302 -2.0106 -0.1234
O -1.8178 -0.5550 1.8257
O -0.4420 -2.4667 1.0314
H 3.3185 1.2274 0.3125
H 3.0250 2.7966 -0.4325
H 2.2962 2.4093 1.1245
H 0.6115 2.2212 -0.7210
H 1.6293 1.0520 -1.5401
H 1.4144 -0.5056 0.4102
H 0.4199 0.6879 1.2396
H -1.2731 0.5280 -0.6096
H -2.3918 -2.6279 -0.9482
H -3.2784 -2.6034 0.6056
H -3.3395 -1.1786 -0.4655

OC[C@@H]1CC[C@H]1Cc1ccco1, C10H14O2

Rotational constants (GHz): 1.638, 0.654, 0.537

26
OC[C@@H]1CC[C@H]1Cc1ccco1
O 0.2897 1.4701 -1.8292
C -0.7059 0.4712 -1.9651
C -0.3592 -0.8355 -1.2925
C -1.3133 -2.0295 -1.5159
C -1.0426 -2.4625 -0.0597
C -0.5909 -1.0171 0.2310
C 0.5533 -0.7964 1.2078
C 0.8862 0.6398 1.3837
C 1.9538 1.4086 1.0437
C 1.6386 2.7492 1.4459
C 0.4042 2.6908 1.9970
O -0.0736 1.4159 1.9675
H 0.5258 1.5465 -0.8995
H -0.8153 0.3098 -3.0382
H -1.6717 0.8275 -1.5859
H 0.6657 -1.1182 -1.5489
H -2.3406 -1.6837 -1.6383
H -1.0737 -2.7273 -2.3146
H -1.8679 -2.8664 0.5223
H -0.1964 -3.1487 -0.0069
H -1.4533 -0.4169 0.5330
H 0.2888 -1.2272 2.1771
H 1.4455 -1.3152 0.8537
H 2.8521 1.0612 0.5643
H 2.2468 3.6287 1.3348
H -0.2462 3.4256 2.4331

FC(F)(F)c1ccc(-c2ccc([SiH3])o2)cc1, C11H9F3OSi

Rotational constants (GHz): 1.569, 0.171, 0.158

25
FC(F)(F)c1ccc(-c2ccc([SiH3])o2)cc1
F 1.2330 -1.6369 -4.8758
C 1.4965 -2.2070 -3.6947
F 2.8276 -2.3661 -3.6314
F 0.9620 -3.4323 -3.7141
C 0.9831 -1.3876 -2.5502
C 0.9474 -0.0000 -2.6556
C 0.5189 0.7613 -1.5810
C 0.1229 0.1480 -0.3882
C -0.3290 0.9548 0.7359
C -0.4762 2.2985 0.9196
C -0.9643 2.4683 2.2469
C -1.0855 1.2242 2.7949
Si -1.6496 0.6435 4.4621
O -0.6943 0.2910 1.8646
C 0.1641 -1.2454 -0.2943
C 0.5930 -2.0094 -1.3703
H 1.2477 0.4795 -3.5756
H 0.4896 1.8379 -1.6695
H -0.2657 3.0697 0.2003
H -1.1977 3.3958 2.7404
H -1.9910 1.8550 5.2276
H -2.8315 -0.2282 4.3370
H -0.5759 -0.1025 5.1426
H -0.1429 -1.7258 0.6225
H 0.6179 -3.0864 -1.2938